Geometry of CC(C)N(C)[C@@H]1CCc2ccsc21, C11H17NS, computed (gas phase, Å, at the energy minimum):

Rotational constants (GHz): 1.120, 0.577, 0.458

30
CC(C)N(C)[C@@H]1CCc2ccsc21 C11H17NS
C -0.2059 -2.4216 -1.3713
C -0.4105 -0.9439 -1.6823
C -1.3088 -0.8253 -2.9086
N -1.0022 -0.2117 -0.5498
C -1.0094 1.2213 -0.8183
C -0.3673 -0.5109 0.7394
C -1.0831 0.1703 1.9387
C -0.2056 1.3466 2.4319
C 1.1303 1.0370 1.8198
C 2.4455 1.5652 1.9322
C 3.3168 0.9163 1.1010
S 2.5459 -0.3208 0.1852
C 1.0367 0.0158 0.9208
H -1.1327 -2.8626 -1.0014
H 0.5818 -2.5991 -0.6412
H 0.0772 -2.9412 -2.2855
H 0.5708 -0.5073 -1.9322
H -1.4237 0.2001 -3.2500
H -0.8810 -1.3965 -3.7317
H -2.2963 -1.2273 -2.6811
H -1.3989 1.7571 0.0435
H -1.6651 1.4397 -1.6556
H -0.0086 1.6157 -1.0448
H -0.4138 -1.5875 0.8680
H -2.0923 0.4688 1.6620
H -1.1677 -0.5637 2.7386
H -0.5780 2.3135 2.0866
H -0.1677 1.3889 3.5202
H 2.7414 2.3702 2.5876
H 4.3724 1.0928 0.9785